Calculated positions (Å) and forces (eV/Å, ±0.009), distorted molecules. Atoms in the order of the SMILES, hydrogens last

## N/C=N\Cc1ccc(Cl)cc1

Energy above the relaxed shape: 0.439 eV

Positions:
N1 0.242 2.346 -1.141
C2 1.298 2.363 -0.260
N3 1.343 1.867 0.913
C4 0.136 1.190 1.370
C5 -0.129 -0.129 0.678
C6 -1.431 -0.525 0.377
C7 -1.688 -1.746 -0.240
C8 -0.624 -2.575 -0.557
Cl9 -0.927 -4.093 -1.335
C10 0.684 -2.204 -0.270
C11 0.924 -0.983 0.347
H12 0.423 2.570 -1.976
H13 -0.431 1.602 -1.050
H14 2.165 2.911 -0.618
H15 0.249 1.009 2.440
H16 -0.742 1.835 1.247
H17 -2.258 0.126 0.626
H18 -2.698 -2.049 -0.476
H19 1.498 -2.866 -0.527
H20 1.938 -0.681 0.567

Forces:
N1 -1.677 -2.260 7.663
C2 -0.091 -0.009 0.072
N3 0.041 -0.005 0.026
C4 -0.032 -0.001 0.007
C5 -0.010 -0.005 0.009
C6 0.023 -0.011 -0.003
C7 0.001 0.007 0.002
C8 -0.021 -0.024 -0.028
Cl9 0.002 0.008 0.007
C10 0.037 -0.022 0.004
C11 0.012 0.022 -0.002
H12 1.694 2.212 -7.848
H13 0.031 0.063 0.105
H14 0.006 -0.005 -0.015
H15 0.006 0.008 -0.009
H16 0.018 -0.007 -0.002
H17 -0.017 0.014 0.005
H18 0.001 0.002 0.003
H19 -0.017 0.015 0.003
H20 -0.008 -0.003 0.000

Bond to hydrogen, length, relaxed length, force on H away from its neighbour:
N1–H12 0.883 1.004 8.327
N1–H13 1.007 1.007 -0.058
C2–H14 1.086 1.086 0.007
C4–H15 1.091 1.091 -0.010
C4–H16 1.096 1.096 -0.018
C6–H17 1.082 1.082 0.023
C7–H18 1.081 1.081 -0.002
C10–H19 1.080 1.080 -0.023
C11–H20 1.081 1.081 -0.008

## C=C(C)[C@H]1O[C@H]1C=O

Energy above the relaxed shape: 0.237 eV

Positions:
C1 0.664 -1.701 0.374
C2 0.769 -0.390 0.196
C3 1.451 0.527 1.233
C4 0.297 0.288 -1.000
O5 -0.523 -0.446 -1.865
C6 -1.179 0.661 -1.167
C7 -2.141 0.286 -0.142
O8 -3.005 1.032 0.220
H9 1.058 -2.199 1.220
H10 0.191 -2.331 -0.401
H11 2.312 1.095 0.728
H12 1.884 -0.009 2.059
H13 0.758 1.278 1.586
H14 0.985 0.974 -1.512
H15 -1.423 1.549 -1.764
H16 -2.051 -0.690 0.274

Forces:
C1 -0.668 -0.518 -1.473
C2 1.282 0.512 1.814
C3 0.899 0.410 -1.969
C4 -1.304 0.792 -0.760
O5 -0.624 0.504 -0.073
C6 1.917 -0.058 -0.993
C7 -0.100 0.143 -0.154
O8 -0.766 0.783 0.307
H9 0.267 -0.231 0.766
H10 0.302 0.478 0.541
H11 -1.181 -0.731 0.637
H12 -0.057 -0.332 0.269
H13 -0.190 0.166 0.187
H14 -0.151 -0.262 0.310
H15 0.124 -0.503 0.165
H16 0.252 -1.153 0.425

Bond to hydrogen, length, relaxed length, force on H away from its neighbour:
C1–H9 1.058 1.081 0.821
C1–H10 1.105 1.080 -0.781
C3–H11 1.148 1.092 -1.527
C3–H12 1.076 1.087 0.349
C3–H13 1.081 1.091 0.298
C4–H14 1.098 1.088 -0.403
C6–H15 1.097 1.083 -0.524
C7–H16 1.065 1.099 1.244

## CC(=O)C[C@H]1COC(=O)[C@@H]1CF

Energy above the relaxed shape: 0.426 eV

Positions:
C1 -2.958 1.511 -1.022
C2 -1.990 0.407 -0.890
O3 -2.249 -0.734 -1.276
C4 -0.683 0.717 -0.189
C5 0.196 -0.503 0.026
C6 0.674 -1.132 -1.304
O7 1.946 -1.775 -0.989
C8 2.501 -1.260 0.164
O9 3.472 -1.682 0.633
C10 1.489 -0.206 0.701
C11 1.454 -0.289 2.216
F12 0.666 0.731 2.683
H13 -3.227 1.962 -0.023
H14 -3.860 1.222 -1.570
H15 -2.460 2.363 -1.602
H16 -0.920 1.166 0.786
H17 -0.139 1.504 -0.763
H18 -0.349 -1.276 0.545
H19 0.013 -1.847 -1.723
H20 0.912 -0.287 -2.062
H21 1.892 0.756 0.451
H22 2.491 -0.194 2.664
H23 1.062 -1.253 2.578

Forces:
C1 -0.195 2.353 -0.282
C2 -0.012 -1.804 0.046
O3 0.350 1.211 0.308
C4 0.114 0.338 0.029
C5 -0.190 -0.041 -1.592
C6 1.761 2.111 -0.206
O7 -0.190 0.202 0.063
C8 -4.303 0.725 -1.757
O9 2.809 -0.745 1.298
C10 1.337 -0.927 1.300
C11 1.543 -0.550 0.359
F12 -0.335 0.295 0.355
H13 0.288 -0.603 -0.974
H14 0.258 -0.085 0.266
H15 -0.624 -1.037 0.750
H16 0.006 0.014 -0.218
H17 -0.300 -0.483 0.304
H18 -0.234 -0.176 0.407
H19 -0.410 -0.567 -0.299
H20 -0.516 -1.362 1.004
H21 0.091 0.688 -0.317
H22 -1.122 0.085 -0.606
H23 -0.126 0.356 -0.239

Bond to hydrogen, length, relaxed length, force on H away from its neighbour:
C1–H13 1.129 1.090 -1.172
C1–H14 1.094 1.085 -0.323
C1–H15 1.145 1.091 -1.423
C4–H16 1.099 1.092 -0.189
C4–H17 1.116 1.097 -0.643
C5–H18 1.079 1.093 0.440
C6–H19 1.060 1.082 0.756
C6–H20 1.160 1.092 -1.754
C10–H21 1.073 1.095 0.725
C11–H22 1.134 1.088 -1.259
C11–H23 1.102 1.090 -0.345